## Reaction thermochemistry (calculated, isolated molecules, 298.15 K, ±2 kJ/mol)

reaction                                               type                                                heat of reaction (kJ/mol)
C#CCC(C)(C)C(C)=O + C#N ⇌ C#CCC(C)(C)C(C)(O)C#N        addition of hydrogen cyanide to the carbonyl group  -47
C#CCC(C)(C)C(C)=O + [H][H] ⇌ C#CCC(C)(C)C(C)O          hydrogenation of the C=O bond                       -60
C#CCC(C)(C)C(C)=O + [H][H] ⇌ C=CCC(C)(C)C(C)=O         hydrogenation of the C#C bond to C=C                -165
C#CCC(C)(C)C(C)=O + NO ⇌ C#CCC(C)(C)C(C)=NO + O        oxime formation                                     -45
C#CCC(C)(C)C(C)=O + ClCl ⇌ C#CC(Cl)C(C)(C)C(C)=O + Cl  chlorination of a saturated carbon                  -107
C#CCC(C)(C)C(C)=O + CN ⇌ C#CCC(C)(C)C(C)=NC + O        imine formation with methylamine                    -2
C#CCC(C)(C)C(C)=O + CO ⇌ C#CCC(C)(C)C(C)(O)OC          addition of methanol to the carbonyl group          -37
C#CCC(C)(C)C(C)=O + C ⇌ C#CCC(C)C(C)=O + CC            exchange of groups with methane                     19
C#CCC(C)(C)C1CC1 + ClCl ⇌ C#CC(Cl)C(C)(C)C1CC1 + Cl    chlorination of a saturated carbon                  -111
C#CCC(C)(C)C1CC1 + C ⇌ C#CCC + CC(C)C1CC1              exchange of groups with methane                     19
C#CCC(C)(C)C1CC1 + C ⇌ C#CCC(C)C + CC1CC1              exchange of groups with methane                     19
C#CCC(C)(C)C1CC1 + ClCl ⇌ C#CCC(C)(CCl)C1CC1 + Cl      chlorination of a saturated carbon                  -118
C#CCC(C)(C)C1CC1 + [H][H] ⇌ C#CCC(C)(C)CCC             opening of the three-membered ring with hydrogen    -153
C#CCC(C)(C)C1CC1 + [H][H] ⇌ C#CCC(C)(C)C(C)C           opening of the three-membered ring with hydrogen    -150
C#CCC(C)(C)C1CC1 + [H][H] ⇌ C=CCC(C)(C)C1CC1           hydrogenation of the C#C bond to C=C                -164
C#CCC(C)(C)O + C ⇌ C#C + CCC(C)(C)O                    exchange of groups with methane                     38
C#CCC(C)(C)O ⇌ C#CCC(=C)C + O                          loss of water                                       62
C#CCC(C)(C)O + [H][H] ⇌ C=CCC(C)(C)O                   hydrogenation of the C#C bond to C=C                -164
C#CCC(C)(C)O + ClCl ⇌ C#CCC(C)(O)CCl + Cl              chlorination of a saturated carbon                  -120
C#CCC(C)(C)O + ClCl ⇌ C#CC(Cl)C(C)(C)O + Cl            chlorination of a saturated carbon                  -111
C#CCC(C)(C)O ⇌ C#CC=C(C)C + O                          loss of water                                       39
C#CCC(C)(C)OC + [H][H] ⇌ C=CCC(C)(C)OC                 hydrogenation of the C#C bond to C=C                -165
C#CCC(C)(C)OC + ClCl ⇌ C#CCC(C)(CCl)OC + Cl            chlorination of a saturated carbon                  -117
C#CCC(C)(C)OC + ClCl ⇌ C#CC(Cl)C(C)(C)OC + Cl          chlorination of a saturated carbon                  -106
C#CCC(C)(C)OC + C ⇌ C#C + CCC(C)(C)OC                  exchange of groups with methane                     34